Reaction energies, computed (isolated molecules, 298.15 K, from a machine-learned potential, ±0.7 kcal/mol)

reaction: ΔH (kcal/mol)
- CS(=O)c1cnc(C(=O)O)cn1 + O → CSc1cnc(C(=O)O)cn1 + OO: 45.9
- CC + CSc1cnc(C(C)C)cn1 → CSc1cnc(C(C)(C)C)cn1 + C: -4.2
- CSc1ncc(C(C)C)nc1Cl + Cl → CSc1cnc(C(C)C)cn1 + ClCl: 30.9
- CSc1cnc(C)cn1 + NC=O → CSc1cnc(C(N)=O)cn1 + C: -10.1